Bond lengths and angles, calculated (gas phase, atoms numbered as in the SMILES, hydrogens last):

N#CCOCB(O)O

bond	length (Å)
N1#C2	1.156
C2-C3	1.477
C3-O4	1.399
O4-C5	1.432
C5-B6	1.581
B6-O7	1.356
B6-O8	1.356

angle	value (degrees)
N1-C2-C3	179.0
C2-C3-O4	112.1
C3-O4-C5	113.3
O4-C5-B6	107.8
C5-B6-O7	120.9
C5-B6-O8	118.4
O7-B6-O8	120.7

N#CCOCCO

bond	length (Å)
N1#C2	1.156
C2-C3	1.477
C3-O4	1.399
O4-C5	1.424
C5-C6	1.506
C6-O7	1.413

angle	value (degrees)
N1-C2-C3	178.9
C2-C3-O4	112.2
C3-O4-C5	113.1
O4-C5-C6	106.6
C5-C6-O7	111.7

N#CCOC[SiH3]

bond	length (Å)
N1#C2	1.156
C2-C3	1.477
C3-O4	1.401
O4-C5	1.428
C5-Si6	1.883

angle	value (degrees)
N1-C2-C3	178.7
C2-C3-O4	112.1
C3-O4-C5	112.8
O4-C5-Si6	107.9

N#CCOCc1ccc(Cl)cc1

bond	length (Å)
N1#C2	1.156
C2-C3	1.477
C3-O4	1.403
O4-C5	1.429
C5-C6	1.503
C6:C7	1.392
C7:C8	1.392
C8:C9	1.387
C9-Cl10	1.730
C9:C11	1.391
C11:C12	1.387
C12:C6	1.396

angle	value (degrees)
N1-C2-C3	177.5
C2-C3-O4	112.3
C3-O4-C5	113.7
O4-C5-C6	112.8
C5-C6-C7	120.8
C5-C6-C12	120.1
C7-C6-C12	119.1
C6-C7-C8	120.9
C7-C8-C9	119.0
C8-C9-Cl10	119.5
C8-C9-C11	121.2
Cl10-C9-C11	119.3
C9-C11-C12	119.1
C11-C12-C6	120.8

N#CCOCc1ccc([N+](=O)[O-])cc1

bond	length (Å)
N1#C2	1.156
C2-C3	1.476
C3-O4	1.405
O4-C5	1.424
C5-C6	1.506
C6:C7	1.397
C7:C8	1.386
C8:C9	1.388
C9-N10	1.470
N10=O11	1.222
N10-O12	1.221
C9:C13	1.384
C13:C14	1.391
C14:C6	1.392

angle	value (degrees)
N1-C2-C3	177.7
C2-C3-O4	112.3
C3-O4-C5	113.6
O4-C5-C6	112.7
C5-C6-C7	119.8
C5-C6-C14	120.6
C7-C6-C14	119.6
C6-C7-C8	120.6
C7-C8-C9	118.4
C8-C9-N10	118.7
C8-C9-C13	122.5
N10-C9-C13	118.8
C9-N10-O11	117.5
C9-N10-O12	117.5

N#CCOCc1ccncc1

bond	length (Å)
N1#C2	1.156
C2-C3	1.476
C3-O4	1.405
O4-C5	1.423
C5-C6	1.506
C6:C7	1.393
C7:C8	1.388
C8:N9	1.338
N9:C10	1.333
C10:C11	1.392
C11:C6	1.388

angle	value (degrees)
N1-C2-C3	178.0
C2-C3-O4	112.0
C3-O4-C5	113.3
O4-C5-C6	112.6
C5-C6-C7	120.8
C5-C6-C11	121.4
C7-C6-C11	117.8
C6-C7-C8	118.9
C7-C8-N9	123.8
C8-N9-C10	116.8
N9-C10-C11	123.7
C10-C11-C6	119.0